Geometry (calculated, isolated molecules, Å, at the energy minimum)

24
C8H12O4
O -1.2562 -2.7370 -2.1588
C 1.1399 2.0139 2.3909
C 1.5492 0.1766 1.0341
H -0.7931 -1.5626 -3.7289
H -2.2019 -2.1764 -0.3889
C 0.0781 -0.5818 -0.8746
H 2.6708 3.1161 3.3870
H -2.1606 -3.9078 -0.7853
H -3.2635 -2.8235 -1.6587
O 0.5830 1.7128 -0.5138
C 1.7141 3.2960 2.9033
H -0.7590 0.6299 -2.3440
H 0.9490 -0.4326 1.7107
C -2.2768 -2.9092 -1.1953
H 1.0146 3.7530 3.5936
C -1.3036 -1.4713 -2.7679
H -2.3407 -1.1861 -2.9838
H 0.2230 -1.5803 -0.4811
C 0.7062 0.5590 -0.1696
C -0.6463 -0.3851 -1.9773
H 1.8854 3.9597 2.0577
O 0.0147 1.6252 2.5577
H 2.4086 -0.4030 0.6998
O 2.0652 1.3145 1.6933

Structure: COC/C=C/C(=O)COC(C)=O

24
C8H12O4
H 4.7522 -1.3333 0.5591
C 0.4060 0.8523 -0.3922
H -0.6878 1.7929 -2.0444
H 3.8122 -0.4341 1.7722
H -3.4753 -2.5274 1.0237
C -2.3151 -0.3469 0.1863
H 1.8578 1.2240 -1.9214
H -5.1102 -1.8380 0.9084
H -2.8360 0.8330 -1.5656
H 5.0356 0.4089 0.8301
H 1.5630 2.5999 -0.8370
C -4.0617 -1.6047 1.0661
C 3.2470 -0.0655 -0.2281
C -1.9940 0.5909 -0.9284
C 1.6794 1.5182 -0.8864
O -3.6724 -0.7088 0.0514
O 2.8517 -0.8030 -1.0906
H -2.1325 0.1294 1.1566
C -0.7967 1.1296 -1.1956
C 4.2904 -0.3820 0.7958
H -1.6662 -1.2292 0.1501
O 2.7839 1.1968 -0.0670
H -3.9354 -1.1572 2.0565
O 0.4039 0.1543 0.6005

Structure: COC/C=C\C(=O)COC(C)=O

33
C10H12F2N2O6S
O 0.7525 0.4224 -0.1330
C 0.9682 2.1499 1.3880
O 0.4548 -0.1063 -3.7414
C 1.4576 1.5280 0.1382
C -0.2094 2.0557 2.0664
H -0.5418 -1.5959 -0.9902
H -1.8115 -0.4293 4.2547
O -0.1664 2.8433 3.1296
H -2.1927 -1.0685 1.8126
C -1.3083 -0.5123 2.1257
O -2.0486 1.2915 0.4077
C 0.5907 -2.2839 -2.6890
O 2.3577 1.9696 -0.5179
H 0.6909 1.5525 -2.6166
H -0.7775 0.6184 -2.2372
S -1.7351 1.1761 1.7916
F 0.1341 -0.1609 3.9391
H 1.6359 -2.4088 -2.9769
H 1.0683 -2.1902 -0.5676
F -0.8500 -2.1040 3.7548
H 2.0906 -0.1841 -1.5936
O -2.6364 1.6109 2.8058
C 0.2848 0.5504 -2.5039
H -0.4571 -0.7836 1.5051
C 1.0177 -0.2106 -1.4076
N 1.7440 3.0442 2.0926
H 0.1314 -3.2725 -2.6695
C -1.0252 -0.7724 3.5868
H -1.1753 -1.3451 -3.4975
H 0.0193 -1.8066 -4.7244
C 0.5030 -1.6297 -1.3126
C -0.1025 -1.4101 -3.7194
N 1.1363 3.4619 3.0995

Structure: O=C(O[C@H]1CCCOC1)c1nnoc1S(=O)(=O)CC(F)F

44
C17H20FNO5
H 3.3378 -3.2094 2.6478
C -4.6842 1.4965 -3.7032
H -3.5487 3.2956 -3.8623
H 1.6115 -0.6646 2.5277
H 5.8065 -2.8176 2.8482
C 1.1686 0.6616 0.0993
C -2.9408 -2.6356 0.5590
O -5.7517 1.8062 -4.1644
H 5.1447 -3.4449 4.3553
C 1.2927 1.5723 -0.9565
H -2.5608 -3.6221 0.8029
C 0.1744 1.9823 -1.6711
C -3.4108 2.2335 -4.0564
H 1.8948 -1.7548 1.1740
H 4.0489 -0.2423 2.7178
C 0.4982 3.7623 -3.5841
O -3.2560 2.5388 -1.4925
H 3.1584 0.4404 0.3242
O -2.4702 0.1371 -0.0222
C 0.3394 2.9423 -2.7237
C -1.2126 0.5991 -0.2741
F 0.6572 4.6259 -4.5144
C 3.6780 -1.1356 2.2094
H -0.2092 -0.5907 1.1926
H -4.0166 -2.6024 0.7479
H -4.5655 0.6398 -3.0177
O -2.2601 -1.7147 1.3976
C 2.2802 -0.8644 1.6870
H 4.3488 -1.3230 1.3647
H 3.0519 -2.1359 4.0005
O -2.2887 1.7207 -3.3417
H -2.7546 -2.4203 -0.4930
C -2.3251 1.9840 -2.0172
C -0.0958 0.1613 0.4294
C -2.7261 -0.4153 1.2517
C -1.1004 1.5064 -1.3280
C 5.1281 -2.5971 3.6726
H 5.5223 -1.7309 4.2041
H -3.8123 -0.3756 1.3468
N 2.2892 0.2866 0.8070
H -3.1864 2.0762 -5.1086
H -2.2407 0.1813 2.0225
H 2.2632 1.9709 -1.2175
C 3.7224 -2.3239 3.1587

Structure: CCCCNc1cc(C#CF)c(C(=O)OCC=O)c(OCOC)c1

24
C10H12N2
H 3.0655 1.1809 0.8571
H 0.7929 1.2286 1.5714
H -0.2334 -0.7770 2.5246
H -3.7656 0.2753 -0.6885
H 0.0233 -1.6483 0.9936
C -1.0015 0.9290 0.3347
C 1.1254 -0.3699 -1.4182
C 1.4347 0.2878 -0.2286
H -3.9766 1.1414 0.6662
C 0.3905 0.5567 0.8119
C 2.7608 0.6646 -0.0435
H 4.7323 0.6661 -0.8975
C -0.3025 -0.7080 1.4387
H -1.3589 1.7712 -0.2425
C 3.6979 0.3752 -1.0292
H 0.1101 -0.6800 -1.6267
N 3.4079 -0.2542 -2.1690
C 2.1318 -0.6147 -2.3412
H -3.2855 -0.7047 2.0264
H -3.0620 -1.6365 0.5747
H 1.9055 -1.1229 -3.2699
C -1.5956 -0.1399 0.8871
N -3.9941 0.2007 0.2944
C -3.0029 -0.6213 0.9742

Structure: NCC1=C[C@H](c2ccncc2)C1

33
C12H9BF4N2O4S
C -0.3151 0.4633 -1.0756
S 0.1484 3.2546 -1.1165
C -0.0717 1.7166 -1.8760
H 3.5846 0.6432 1.5072
H 1.0345 -0.7725 -2.2596
H -0.6281 -0.7499 -2.8185
C 0.1159 3.0321 -3.6278
F 2.5267 0.7218 -0.8428
N -0.0672 1.7479 -3.1755
C 0.2496 3.9819 -2.6630
O -1.1546 -4.2373 0.4916
C 1.8253 0.5725 0.2860
H 0.4096 5.0394 -2.7797
C -0.2614 -2.0615 -1.2006
H 0.1494 3.2167 -4.6892
F 0.3429 -1.0187 4.5705
F 0.1525 1.1143 4.7708
O -2.8440 -2.7196 1.1779
H -0.4034 -4.2621 -0.1178
O -1.3677 -2.0004 -0.4365
C 0.4453 0.4541 0.2279
C -0.0986 0.0834 3.9647
C -0.2022 0.2917 1.4522
C 0.5527 0.2665 2.6144
O 0.4357 -3.0425 -1.3008
C 2.5080 0.5427 1.4931
H -1.2754 0.1753 1.4876
N 1.8783 0.3901 2.6522
B -1.7719 -3.0438 0.4192
H -3.0957 -3.4358 1.7626
F -1.4267 -0.0250 3.8509
H -1.3759 0.4331 -0.8215
C 0.0003 -0.7724 -1.9272

Structure: O=C(C[C@H](c1nccs1)c1cc(C(F)(F)F)ncc1F)OB(O)O